Bond dissociation enthalpy by substituent, calculated (gas phase, 298.15 K, from a machine-learned potential, ±0.02 eV)

substituent	molecule	product	bond dissociation enthalpy (eV)
dimethylamino	CN(C)CNc1cccc(F)c1	CN(C)CNc1cc[c]c(F)c1 + [H]	5.025
methylthio	CSCNc1cccc(F)c1	CSCNc1cc[c]c(F)c1 + [H]	5.036
methoxy	COCNc1cccc(F)c1	COCNc1cc[c]c(F)c1 + [H]	5.037
acetoxy	CC(=O)OCNc1cccc(F)c1	CC(=O)OCNc1cc[c]c(F)c1 + [H]	5.037
aminomethyl	NCCNc1cccc(F)c1	NCCNc1cc[c]c(F)c1 + [H]	5.038
hydroxymethyl	OCCNc1cccc(F)c1	OCCNc1cc[c]c(F)c1 + [H]	5.038
phenyl	Fc1cccc(NCc2ccccc2)c1	Fc1[c]ccc(NCc2ccccc2)c1 + [H]	5.038
fluoro	FCNc1cccc(F)c1	FCNc1cc[c]c(F)c1 + [H]	5.039
ethynyl	C#CCNc1cccc(F)c1	C#CCNc1cc[c]c(F)c1 + [H]	5.039
tert-butyl	CC(C)(C)CNc1cccc(F)c1	CC(C)(C)CNc1cc[c]c(F)c1 + [H]	5.040
cyclopropyl	Fc1cccc(NCC2CC2)c1	Fc1[c]ccc(NCC2CC2)c1 + [H]	5.040
carbamoyl	NC(=O)CNc1cccc(F)c1	NC(=O)CNc1cc[c]c(F)c1 + [H]	5.040
chloro	Fc1cccc(NCCl)c1	Fc1[c]ccc(NCCl)c1 + [H]	5.040
benzyl	Fc1cccc(NCCc2ccccc2)c1	Fc1[c]ccc(NCCc2ccccc2)c1 + [H]	5.040
vinyl	C=CCNc1cccc(F)c1	C=CCNc1cc[c]c(F)c1 + [H]	5.040
acetamido	CC(=O)NCNc1cccc(F)c1	CC(=O)NCNc1cc[c]c(F)c1 + [H]	5.041
isopropyl	CC(C)CNc1cccc(F)c1	CC(C)CNc1cc[c]c(F)c1 + [H]	5.041
bromo	Fc1cccc(NCBr)c1	Fc1[c]ccc(NCBr)c1 + [H]	5.041
methyl	CCNc1cccc(F)c1	CCNc1cc[c]c(F)c1 + [H]	5.041
ethyl	CCCNc1cccc(F)c1	CCCNc1cc[c]c(F)c1 + [H]	5.041
H	CNc1cccc(F)c1	CNc1cc[c]c(F)c1 + [H]	5.041
acetyl	CC(=O)CNc1cccc(F)c1	CC(=O)CNc1cc[c]c(F)c1 + [H]	5.042
amino	NCNc1cccc(F)c1	NCNc1cc[c]c(F)c1 + [H]	5.043
methoxycarbonyl	COC(=O)CNc1cccc(F)c1	COC(=O)CNc1cc[c]c(F)c1 + [H]	5.043
mercapto	Fc1cccc(NCS)c1	Fc1[c]ccc(NCS)c1 + [H]	5.043
nitro	O=[N+]([O-])CNc1cccc(F)c1	O=[N+]([O-])CNc1cc[c]c(F)c1 + [H]	5.043
carboxy	O=C(O)CNc1cccc(F)c1	O=C(O)CNc1cc[c]c(F)c1 + [H]	5.044
formyl	O=CCNc1cccc(F)c1	O=CCNc1cc[c]c(F)c1 + [H]	5.044
hydroxy	OCNc1cccc(F)c1	OCNc1cc[c]c(F)c1 + [H]	5.044
methylsulfonyl	CS(=O)(=O)CNc1cccc(F)c1	CS(=O)(=O)CNc1cc[c]c(F)c1 + [H]	5.045
cyano	N#CCNc1cccc(F)c1	N#CCNc1cc[c]c(F)c1 + [H]	5.046
trifluoromethyl	Fc1cccc(NCC(F)(F)F)c1	Fc1[c]ccc(NCC(F)(F)F)c1 + [H]	5.047